# Bond dissociation enthalpies, calculated (gas phase, 298.15 K, some bonds left out, machine-learned potential, ±2 kJ/mol)

## COC(=O)CC=CC(C)C

| bond | radicals formed | bond dissociation enthalpy (kJ/mol) |
| --- | --- | --- |
| C-O | [CH3] + CC(C)C=CCC([O])=O | 365.7 |
| C-O | C[O] + CC(C)C=CC[C]=O | 418.0 |
| C-C | CO[C]=O + [CH2]C=CC(C)C | 329.9 |
| C-C | [CH2]C(=O)OC + [CH]=CC(C)C | 405.2 |
| C-C | [CH]=CCC(=O)OC + C[CH]C | 416.9 |
| C-C | C[CH]C=CCC(=O)OC + [CH3] | 312.1 |
| C-H | [CH2]OC(=O)CC=CC(C)C + [H] | 417.4 |
| C-H | COC(=O)[CH]C=CC(C)C + [H] | 338.2 |
| C-H | COC(=O)C[C]=CC(C)C + [H] | 459.7 |
| C-H | COC(=O)CC=[C]C(C)C + [H] | 454.2 |
| C-H | COC(=O)CC=C[C](C)C + [H] | 348.0 |
| C-H | [CH2]C(C)C=CCC(=O)OC + [H] | 426.4 |

## COC(=O)CC=CC1CC1

| bond | radicals formed | bond dissociation enthalpy (kJ/mol) |
| --- | --- | --- |
| C-O | [CH3] + [O]C(=O)CC=CC1CC1 | 368.2 |
| C-O | C[O] + O=[C]CC=CC1CC1 | 421.1 |
| C-C | CO[C]=O + [CH2]C=CC1CC1 | 323.6 |
| C-C | [CH2]C(=O)OC + [CH]=CC1CC1 | 405.5 |
| C-C | [CH]=CCC(=O)OC + [CH]1CC1 | 464.7 |
| C-H | [CH2]OC(=O)CC=CC1CC1 + [H] | 415.7 |
| C-H | COC(=O)[CH]C=CC1CC1 + [H] | 331.0 |
| C-H | COC(=O)C[C]=CC1CC1 + [H] | 461.8 |
| C-H | COC(=O)CC=[C]C1CC1 + [H] | 450.1 |
| C-H | COC(=O)CC=C[C]1CC1 + [H] | 399.8 |
| C-H | COC(=O)CC=CC1[CH]C1 + [H] | 457.2 |

## COC(=O)CC=CC=O

| bond | radicals formed | bond dissociation enthalpy (kJ/mol) |
| --- | --- | --- |
| C-O | [CH3] + [O]C(=O)CC=CC=O | 372.9 |
| C-O | C[O] + O=[C]CC=CC=O | 421.8 |
| C-C | CO[C]=O + [CH2]C=CC=O | 317.9 |
| C-C | [CH2]C(=O)OC + [CH]=CC=O | 411.2 |
| C-C | [CH]=CCC(=O)OC + [CH]=O | 409.4 |
| C-H | [CH2]OC(=O)CC=CC=O + [H] | 417.7 |
| C-H | COC(=O)[CH]C=CC=O + [H] | 344.6 |
| C-H | COC(=O)C[C]=CC=O + [H] | 460.1 |
| C-H | COC(=O)CC=[C]C=O + [H] | 472.5 |
| C-H | COC(=O)CC=C[C]=O + [H] | 379.5 |

## COC(=O)CC=CCN

| bond | radicals formed | bond dissociation enthalpy (kJ/mol) |
| --- | --- | --- |
| C-O | [CH3] + NCC=CCC([O])=O | 366.3 |
| C-O | C[O] + NCC=CC[C]=O | 418.5 |
| C-C | CO[C]=O + [CH2]C=CCN | 329.7 |
| C-C | [CH2]C(=O)OC + [CH]=CCN | 406.3 |
| C-C | [CH]=CCC(=O)OC + [CH2]N | 393.3 |
| C-N | [CH2]C=CCC(=O)OC + [NH2] | 297.9 |
| C-H | [CH2]OC(=O)CC=CCN + [H] | 415.9 |
| C-H | COC(=O)[CH]C=CCN + [H] | 344.6 |
| C-H | COC(=O)C[C]=CCN + [H] | 456.5 |
| C-H | COC(=O)CC=[C]CN + [H] | 456.1 |
| C-H | COC(=O)CC=C[CH]N + [H] | 325.4 |
| N-H | COC(=O)CC=CC[NH] + [H] | 422.9 |

## COC(=O)CC=CCO

| bond | radicals formed | bond dissociation enthalpy (kJ/mol) |
| --- | --- | --- |
| C-O | [CH3] + [O]C(=O)CC=CCO | 369.7 |
| C-O | C[O] + O=[C]CC=CCO | 420.9 |
| C-C | CO[C]=O + [CH2]C=CCO | 331.1 |
| C-C | [CH2]C(=O)OC + [CH]=CCO | 408.2 |
| C-C | [CH]=CCC(=O)OC + [CH2]O | 412.1 |
| C-O | [CH2]C=CCC(=O)OC + [OH] | 334.6 |
| C-H | [CH2]OC(=O)CC=CCO + [H] | 418.1 |
| C-H | COC(=O)[CH]C=CCO + [H] | 342.7 |
| C-H | COC(=O)C[C]=CCO + [H] | 450.0 |
| C-H | COC(=O)CC=[C]CO + [H] | 450.6 |
| C-H | COC(=O)CC=C[CH]O + [H] | 326.1 |
| O-H | COC(=O)CC=CC[O] + [H] | 444.1 |

## COC(=O)CC=CCc1ccccc1

| bond | radicals formed | bond dissociation enthalpy (kJ/mol) |
| --- | --- | --- |
| C-O | [CH3] + [O]C(=O)CC=CCc1ccccc1 | 365.8 |
| C-O | C[O] + O=[C]CC=CCc1ccccc1 | 418.8 |
| C-C | CO[C]=O + [CH2]C=CCc1ccccc1 | 330.9 |
| C-C | [CH2]C(=O)OC + [CH]=CCc1ccccc1 | 408.2 |
| C-C | [CH]=CCC(=O)OC + [CH2]c1ccccc1 | 374.3 |
| C-C | [CH2]C=CCC(=O)OC + [c]1ccccc1 | 370.6 |
| C-H | [CH2]OC(=O)CC=CCc1ccccc1 + [H] | 416.0 |
| C-H | COC(=O)[CH]C=CCc1ccccc1 + [H] | 339.6 |
| C-H | COC(=O)C[C]=CCc1ccccc1 + [H] | 460.4 |
| C-H | COC(=O)CC=[C]Cc1ccccc1 + [H] | 454.6 |
| C-H | COC(=O)CC=C[CH]c1ccccc1 + [H] | 341.2 |
| C-H | COC(=O)CC=CCc1[c]cccc1 + [H] | 471.0 |
| C-H | COC(=O)CC=CCc1c[c]ccc1 + [H] | 470.5 |
| C-H | COC(=O)CC=CCc1cc[c]cc1 + [H] | 472.1 |

## COC(=O)CC=CF

| bond | radicals formed | bond dissociation enthalpy (kJ/mol) |
| --- | --- | --- |
| C-O | [CH3] + [O]C(=O)CC=CF | 369.0 |
| C-O | C[O] + O=[C]CC=CF | 420.3 |
| C-C | CO[C]=O + [CH2]C=CF | 329.1 |
| C-C | [CH2]C(=O)OC + [CH]=CF | 420.4 |
| C-F | [CH]=CCC(=O)OC + [F] | 520.6 |
| C-H | [CH2]OC(=O)CC=CF + [H] | 416.7 |
| C-H | COC(=O)[CH]C=CF + [H] | 341.1 |
| C-H | COC(=O)C[C]=CF + [H] | 472.1 |
| C-H | COC(=O)CC=[C]F + [H] | 475.9 |

## COC(=O)CC=CN

| bond | radicals formed | bond dissociation enthalpy (kJ/mol) |
| --- | --- | --- |
| C-O | C[O] + NC=CC[C]=O | 420.7 |
| C-C | CO[C]=O + [CH2]C=CN | 326.5 |
| C-C | [CH2]C(=O)OC + [CH]=CN | 419.0 |
| C-N | [CH]=CCC(=O)OC + [NH2] | 437.1 |
| C-H | [CH2]OC(=O)CC=CN + [H] | 416.2 |
| C-H | COC(=O)[CH]C=CN + [H] | 332.6 |
| C-H | COC(=O)C[C]=CN + [H] | 472.7 |
| C-H | COC(=O)CC=[C]N + [H] | 448.9 |
| N-H | COC(=O)CC=C[NH] + [H] | 369.5 |